Bond strengths, computed (isolated molecules, 298.15 K, ±0.02 eV):

NC1CC1C=CCF:

| bond | radicals formed | bond dissociation enthalpy (eV) |
| --- | --- | --- |
| C-N | amino radical, [NH2] + FCC=CC1[CH]C1 | 4.159 |
| C-C | NC1[CH]C1 + [CH]=CCF | 4.868 |
| C-C | [CH]=CC1CC1N + [CH2]F | 4.492 |
| C-F | [CH2]C=CC1CC1N + fluorine atom, [F] | 4.196 |
| N-H | [NH]C1CC1C=CCF + hydrogen atom, [H] | 4.162 |
| C-H | N[C]1CC1C=CCF + hydrogen atom, [H] | 4.273 |
| C-H | NC1[CH]C1C=CCF + hydrogen atom, [H] | 4.738 |
| C-H | NC1C[C]1C=CCF + hydrogen atom, [H] | 4.200 |
| C-H | NC1CC1[C]=CCF + hydrogen atom, [H] | 4.652 |
| C-H | NC1CC1C=[C]CF + hydrogen atom, [H] | 4.796 |
| C-H | NC1CC1C=C[CH]F + hydrogen atom, [H] | 3.643 |

NCC1CN(O)CCO1:

| bond | radicals formed | bond dissociation enthalpy (eV) |
| --- | --- | --- |
| C-N | amino radical, [NH2] + [CH2]C1CN(O)CCO1 | 3.783 |
| C-C | [CH2]N + ON1C[CH]OCC1 | 3.573 |
| N-O | NCC1C[N]CCO1 + hydroxyl radical, [OH] | 2.721 |
| N-H | [NH]CC1CN(O)CCO1 + hydrogen atom, [H] | 4.363 |
| C-H | N[CH]C1CN(O)CCO1 + hydrogen atom, [H] | 3.994 |
| C-H | NC[C]1CN(O)CCO1 + hydrogen atom, [H] | 4.182 |
| C-H | NCC1[CH]N(O)CCO1 + hydrogen atom, [H] | 4.175 |
| O-H | NCC1CN([O])CCO1 + hydrogen atom, [H] | 3.273 |
| C-H | NCC1CN(O)[CH]CO1 + hydrogen atom, [H] | 4.178 |
| C-H | NCC1CN(O)C[CH]O1 + hydrogen atom, [H] | 4.215 |

CC1C=CCCC1:

| bond | radicals formed | bond dissociation enthalpy (eV) |
| --- | --- | --- |
| C-C | methyl radical, [CH3] + [CH]1C=CCCC1 | 3.197 |
| C-H | [CH2]C1C=CCCC1 + hydrogen atom, [H] | 4.430 |
| C-H | C[C]1C=CCCC1 + hydrogen atom, [H] | 3.551 |
| C-H | CC1[C]=CCCC1 + hydrogen atom, [H] | 4.743 |
| C-H | CC1C=[C]CCC1 + hydrogen atom, [H] | 4.730 |
| C-H | CC1C=C[CH]CC1 + hydrogen atom, [H] | 3.636 |
| C-H | CC1C=CC[CH]C1 + hydrogen atom, [H] | 4.280 |
| C-H | CC1[CH]CCC=C1 + hydrogen atom, [H] | 4.302 |

C#CCC(N)CC(C)=O:

| bond | radicals formed | bond dissociation enthalpy (eV) |
| --- | --- | --- |
| C-C | [C]#C + [CH2]C(N)CC(C)=O | 5.478 |
| C-C | C#C[CH2] + CC(=O)C[CH]N | 3.153 |
| C-N | C#CC[CH]CC(C)=O + amino radical, [NH2] | 3.841 |
| C-C | C#CC[CH]N + [CH2]C(C)=O | 3.436 |
| C-C | C#CCC([CH2])N + acetyl radical, C[C]=O | 3.699 |
| C-C | C#CCC(N)C[C]=O + methyl radical, [CH3] | 3.702 |
| C-H | [C]#CCC(N)CC(C)=O + hydrogen atom, [H] | 5.779 |
| C-H | C#C[CH]C(N)CC(C)=O + hydrogen atom, [H] | 3.904 |
| C-H | C#CC[C](N)CC(C)=O + hydrogen atom, [H] | 3.983 |
| N-H | C#CCC([NH])CC(C)=O + hydrogen atom, [H] | 4.429 |
| C-H | C#CCC(N)[CH]C(C)=O + hydrogen atom, [H] | 4.099 |
| C-H | C#CCC(N)CC([CH2])=O + hydrogen atom, [H] | 4.183 |

N#CCOC(F)(F)F:

| bond | radicals formed | bond dissociation enthalpy (eV) |
| --- | --- | --- |
| C-C | [C]#N + [CH2]OC(F)(F)F | 4.900 |
| C-O | [CH2]C#N + [O]C(F)(F)F | 3.621 |
| C-O | N#CC[O] + F[C](F)F | 4.451 |
| C-F | N#CCO[C](F)F + fluorine atom, [F] | 5.528 |
| C-H | N#C[CH]OC(F)(F)F + hydrogen atom, [H] | 3.958 |

CCCN=CCC(N)=O:

| bond | radicals formed | bond dissociation enthalpy (eV) |
| --- | --- | --- |
| C-C | methyl radical, [CH3] + [CH2]CN=CCC(N)=O | 3.929 |
| C-C | ethyl radical, [CH2]C + [CH2]N=CCC(N)=O | 3.398 |
| C-N | [CH2]CC + [N]=CCC(N)=O | 3.387 |
| C-C | [CH]=NCCC + [CH2]C(N)=O | 3.829 |
| C-C | [CH2]C=NCCC + N[C]=O | 3.369 |
| C-N | CCCN=CC[C]=O + amino radical, [NH2] | 4.389 |
| C-H | [CH2]CCN=CCC(N)=O + hydrogen atom, [H] | 4.408 |
| C-H | C[CH]CN=CCC(N)=O + hydrogen atom, [H] | 4.337 |
| C-H | CC[CH]N=CCC(N)=O + hydrogen atom, [H] | 3.759 |
| C-H | CCCN=[C]CC(N)=O + hydrogen atom, [H] | 4.204 |
| C-H | CCCN=C[CH]C(N)=O + hydrogen atom, [H] | 3.722 |
| N-H | CCCN=CCC([NH])=O + hydrogen atom, [H] | 4.967 |

CO[SiH2]C1CCC1:

| bond | radicals formed | bond dissociation enthalpy (eV) |
| --- | --- | --- |
| C-O | methyl radical, [CH3] + [O][SiH2]C1CCC1 | 4.064 |
| O-Si | methoxy radical, C[O] + [SiH2]C1CCC1 | 4.966 |
| C-Si | CO[SiH2] + [CH]1CCC1 | 3.820 |
| C-H | [CH2]O[SiH2]C1CCC1 + hydrogen atom, [H] | 4.189 |
| Si-H | CO[SiH]C1CCC1 + hydrogen atom, [H] | 4.032 |
| C-H | CO[SiH2][C]1CCC1 + hydrogen atom, [H] | 4.124 |
| C-H | CO[SiH2]C1[CH]CC1 + hydrogen atom, [H] | 4.267 |
| C-H | CO[SiH2]C1C[CH]C1 + hydrogen atom, [H] | 4.326 |

CS(=O)(=O)COCF:

| bond | radicals formed | bond dissociation enthalpy (eV) |
| --- | --- | --- |
| C-S | methyl radical, [CH3] + O=[S](=O)COCF | 3.126 |
| C-S | C[S](=O)=O + [CH2]OCF | 2.941 |
| C-O | [CH2]S(C)(=O)=O + [O]CF | 3.650 |
| C-O | CS(=O)(=O)C[O] + [CH2]F | 4.147 |
| C-F | [CH2]OCS(C)(=O)=O + fluorine atom, [F] | 5.058 |
| C-H | [CH2]S(=O)(=O)COCF + hydrogen atom, [H] | 4.545 |
| C-H | CS(=O)(=O)[CH]OCF + hydrogen atom, [H] | 4.282 |
| C-H | CS(=O)(=O)CO[CH]F + hydrogen atom, [H] | 4.411 |